Proton affinities, computed (isolated molecules, 298.15 K, machine-learned potential, ±0.5 kcal/mol)

CC(=O)c1ccc(CN)cc1:

ion formed,atom,proton affinity (kcal/mol)
CC(=O)c1ccc(C[NH3+])cc1,N,217.4
CC(=[OH+])c1ccc(CN)cc1,O,210.0

CC(=O)c1ccc(N(C)C)cc1:

ion formed,atom,proton affinity (kcal/mol)
CC(=O)c1ccc([NH+](C)C)cc1,N,220.2